House of single atoms of H, H16, calculated:

Start (Å):
H -2.64 0.04 -0.01
H -1.47 0.00 -0.08
H -0.21 0.04 -0.00
H 1.05 0.01 0.06
H 2.31 -0.09 0.05
H 2.79 0.89 0.02
H 2.69 2.09 -0.03
H 2.68 3.41 -0.01
H 1.75 4.42 0.06
H 1.01 5.35 -0.04
H 0.12 6.19 0.03
H -0.82 5.53 0.08
H -1.64 4.64 0.03
H -2.50 3.78 -0.03
H -2.67 2.55 -0.02
H -2.71 1.23 0.04

Relaxed: 8 H2
Energy released: 330 kcal/mol, ±2%

Relaxed positions (Å):
H -3.39 -1.71 -0.08
H -2.66 -1.76 -0.21
H 0.12 -0.57 0.13
H 0.86 -0.57 0.03
H 3.78 -1.06 0.07
H 4.05 -0.36 0.05
H 3.51 2.56 -0.06
H 4.20 2.83 -0.14
H 2.23 5.26 0.01
H 1.74 5.81 0.00
H -0.39 8.07 0.13
H -1.04 7.72 0.15
H -2.51 5.19 0.00
H -3.26 5.18 -0.03
H -3.80 2.12 0.08
H -3.71 1.38 0.01

* * *

Spiral of single atoms of H and O, H14O15:

Start (Å):
O (-0.32, 0.58, -0.00); H (-0.83, -0.06, 0.05); O (-0.74, -0.93, -0.06); H (0.08, -1.19, 0.00); O (1.02, -1.28, 0.06); H (1.62, -0.57, -0.08); O (1.79, 0.40, 0.04); H (1.58, 1.28, 0.05); O (0.93, 1.79, -0.03); H (0.02, 2.18, -0.01); O (-0.88, 2.07, -0.02); H (-1.76, 1.73, 0.04); O (-2.24, 1.03, -0.06); H (-2.57, 0.29, 0.00); O (-2.64, -0.66, 0.03); H (-2.25, -1.63, -0.04); O (-1.81, -2.25, 0.02); H (-1.00, -2.70, 0.01); O (-0.18, -3.00, -0.02); H (0.79, -3.08, 0.02); O (1.60, -2.75, -0.00); H (2.39, -2.31, -0.04); O (3.00, -1.62, -0.07); H (3.50, -0.86, 0.03); O (3.46, 0.17, 0.06); H (3.49, 1.00, 0.02); O (3.07, 2.04, 0.03); H (2.69, 2.76, -0.13); O (1.93, 3.31, 0.06)

Relaxed: 4 H2O2, H2O (water), O2 and 4 HO
Energy released: 7394 kJ/mol, ±2%

Relaxed positions (Å):
O 0.72 0.24 0.28
H 0.10 -0.46 -0.02
O -1.41 -1.34 0.12
H -1.20 -2.31 0.16
O 1.43 -2.00 -1.23
H 2.13 -1.86 -1.87
O 2.64 0.98 -1.50
H 1.84 0.79 -0.97
O 2.00 3.75 0.14
H -0.64 0.58 1.55
O -0.20 1.18 0.91
H -1.54 1.54 -0.31
O -2.35 1.61 -0.85
H -3.65 0.56 0.03
O -4.15 -0.03 0.65
H -2.65 -0.82 1.42
O -1.72 -1.08 1.52
H -0.67 -4.36 1.00
O -0.58 -3.87 0.19
H 0.37 -3.75 0.05
O 2.03 -2.98 -0.35
H 2.38 -2.40 0.35
O 2.91 -1.08 1.43
H 3.13 -0.33 0.84
O 3.66 0.85 -0.47
H 3.83 1.79 -0.28
O 3.38 3.62 -0.79
H 2.95 3.14 -1.53
O 0.97 3.73 -0.53

Heated to 2200 K, 1.5 ps at each temperature: 5 H2O2, H2O (water), O2 (oxygen) and 2 HO

* * *

Spiral of single atoms of O and P, P14O15:

Start (Å):
O -0.40 0.96 0.02
P -1.71 -0.02 -0.15
O -1.42 -1.74 0.08
P 0.08 -2.61 0.01
O 1.80 -2.19 -0.04
P 2.94 -0.95 -0.01
O 3.34 0.68 -0.10
P 2.84 2.39 -0.06
O 1.59 3.49 -0.09
P 0.07 4.18 -0.01
O -1.58 3.98 0.01
P -3.21 3.30 0.06
O -4.33 1.95 -0.07
P -4.85 0.41 -0.07
O -4.98 -1.40 0.07
P -4.36 -2.89 -0.01
O -3.24 -4.29 0.02
P -1.94 -5.27 -0.03
O -0.32 -5.78 -0.05
P 1.43 -5.78 -0.06
O 3.10 -5.18 -0.03
P 4.46 -4.24 0.04
O 5.65 -2.92 -0.03
P 6.31 -1.36 0.03
O 6.58 0.32 0.09
P 6.48 1.98 -0.02
O 5.95 3.65 -0.05
P 4.80 4.97 0.07
O 3.74 6.25 -0.01

Relaxed: P14O15
Energy released: 28.8 eV, ±2%

Heated to 2200 K, 1.5 ps at each temperature: P11O12 and P3O3